Bonds broken and formed, calculated (gas phase, 298.15 K, bond dissociation enthalpies in kJ/mol, ±2 kJ/mol)

C=Cc1ncon1 + ClCl -> Cl + C=Cc1noc(Cl)n1; broken H-C in C=Cc1ncon1 497.5, Cl-Cl in ClCl 242.0; formed H-Cl in Cl 431.1, C-Cl in C=Cc1noc(Cl)n1 414.4; ΔH 739.5 - 845.5 = -106.0 kJ/mol

C=Cc1nn[nH]n1 + F -> Fc1nn[nH]n1 + C=C; broken C-C in C=Cc1nn[nH]n1 531.5, F-H in F 570.3; formed C-F in Fc1nn[nH]n1 551.6, C-H in C=C 462.1; ΔH 1101.8 - 1013.7 = 88.1 kJ/mol

C=Cc1nnc(Cl)[nH]1 + O -> Oc1nnc(Cl)[nH]1 + C=C; broken C-C in C=Cc1nnc(Cl)[nH]1 520.4, O-H in O 496.4; formed C-O in Oc1nnc(Cl)[nH]1 502.8, C-H in C=C 462.1; ΔH 1016.8 - 964.9 = 51.9 kJ/mol

C=Cc1nnc(NN)[nH]1 + CCl -> CNN + C=Cc1nnc(Cl)[nH]1; broken N-C in C=Cc1nnc(NN)[nH]1 389.2, C-Cl in CCl 349.7; formed N-C in CNN 275.2, C-Cl in C=Cc1nnc(Cl)[nH]1 415.9; ΔH 738.9 - 691.1 = 47.8 kJ/mol